# Conformers of C[S@@](=O)N(C(=O)O)c1ccc(F)cc1 (calculated, gas phase, atoms numbered as in the SMILES, hydrogens last, ±0.4 kJ/mol)

conformer: shape | relative energy (kJ/mol)
- 1: C1-S2-N4-C5 -66°; S2-N4-C5-O6 162°; N4-C5-O7-H18 -10°; S2-N4-C8-C9 70°; hydrogen bond O7-H···O3 1.72 Å | 0.0
- 2: C1-S2-N4-C5 88°; S2-N4-C5-O6 -3°; N4-C5-O7-H18 -179°; S2-N4-C8-C9 -71° | 0.6
- 3: C1-S2-N4-C5 79°; S2-N4-C5-O6 -12°; N4-C5-O7-H18 177°; S2-N4-C8-C9 76° | 4.7
- 4: C1-S2-N4-C5 91°; S2-N4-C5-O6 163°; N4-C5-O7-H18 178°; S2-N4-C8-C9 77° | 10.3